Conformers, calculated (gas phase, atoms numbered as in the SMILES, hydrogens last, machine-learned potential, ±0.1 kcal/mol):

C=C[C@H](C#CC)O/C=C/C=O:

conformer	shape	energy above the lowest (kcal/mol)
1	C1-C2-C3-C4 -6°; C2-C3-O7-C8 -164°; C3-O7-C8-C9 -2°; C8-C9-C10-O11 180°	0.00
2	C1-C2-C3-C4 -119°; C2-C3-O7-C8 -167°; C3-O7-C8-C9 -2°; C8-C9-C10-O11 180°	0.25
3	C1-C2-C3-C4 -116°; C2-C3-O7-C8 -79°; C3-O7-C8-C9 -1°; C8-C9-C10-O11 179°	1.31
4	C1-C2-C3-C4 133°; C2-C3-O7-C8 74°; C3-O7-C8-C9 -176°; C8-C9-C10-O11 180°	1.53
5	C1-C2-C3-C4 -6°; C2-C3-O7-C8 -163°; C3-O7-C8-C9 -3°; C8-C9-C10-O11 -1°	1.96

C=C[C@H](C#CC)O/C=C\C=O:

conformer	shape	energy above the lowest (kcal/mol)
1	C1-C2-C3-C4 -2°; C2-C3-O7-C8 67°; C3-O7-C8-C9 176°; C8-C9-C10-O11 -180°	0.00
2	C1-C2-C3-C4 -6°; C2-C3-O7-C8 -170°; C3-O7-C8-C9 -179°; C8-C9-C10-O11 -179°	0.46
3	C1-C2-C3-C4 126°; C2-C3-O7-C8 -171°; C3-O7-C8-C9 -174°; C8-C9-C10-O11 -179°	1.03
4	C1-C2-C3-C4 124°; C2-C3-O7-C8 -176°; C3-O7-C8-C9 174°; C8-C9-C10-O11 180°	1.04
5	C1-C2-C3-C4 -122°; C2-C3-O7-C8 -69°; C3-O7-C8-C9 -180°; C8-C9-C10-O11 -180°	1.14

C=C[C@H](C#CC)O/C=C/CCO:

conformer	shape	energy above the lowest (kcal/mol)
1	C1-C2-C3-C4 -119°; C2-C3-O7-C8 177°; C3-O7-C8-C9 -143°; C8-C9-C10-C11 -100°; C9-C10-C11-O12 61°	0.00
2	C1-C2-C3-C4 -2°; C2-C3-O7-C8 66°; C3-O7-C8-C9 -177°; C8-C9-C10-C11 -109°; C9-C10-C11-O12 62°	0.75
3	C1-C2-C3-C4 -6°; C2-C3-O7-C8 -165°; C3-O7-C8-C9 -2°; C8-C9-C10-C11 120°; C9-C10-C11-O12 61°	1.68
4	C1-C2-C3-C4 -121°; C2-C3-O7-C8 -71°; C3-O7-C8-C9 180°; C8-C9-C10-C11 -108°; C9-C10-C11-O12 63°	1.85
5	C1-C2-C3-C4 126°; C2-C3-O7-C8 -165°; C3-O7-C8-C9 -4°; C8-C9-C10-C11 -112°; C9-C10-C11-O12 -175°	2.09

C=C[C@H](C#CC)O/C=C\CCO:

conformer	shape	energy above the lowest (kcal/mol)
1	C1-C2-C3-C4 -119°; C2-C3-O7-C8 -172°; C3-O7-C8-C9 -142°; C8-C9-C10-C11 106°; C9-C10-C11-O12 -66°	0.00
2	C1-C2-C3-C4 125°; C2-C3-O7-C8 -167°; C3-O7-C8-C9 -140°; C8-C9-C10-C11 109°; C9-C10-C11-O12 -66°	0.08
3	C1-C2-C3-C4 -127°; C2-C3-O7-C8 -75°; C3-O7-C8-C9 142°; C8-C9-C10-C11 -106°; C9-C10-C11-O12 63°	1.29
4	C1-C2-C3-C4 121°; C2-C3-O7-C8 -175°; C3-O7-C8-C9 -169°; C8-C9-C10-C11 -6°; C9-C10-C11-O12 -65°	1.80
5	C1-C2-C3-C4 -120°; C2-C3-O7-C8 -174°; C3-O7-C8-C9 -165°; C8-C9-C10-C11 -82°; C9-C10-C11-O12 74°	1.82

C=C[C@H](C#CC)O/C=C/c1ccccc1:

conformer	shape	energy above the lowest (kcal/mol)
1	C1-C2-C3-C4 -7°; C2-C3-O7-C8 -162°; C3-O7-C8-C9 -4°; C8-C9-C10-C11 -24°	0.00
2	C1-C2-C3-C4 -118°; C2-C3-O7-C8 -166°; C3-O7-C8-C9 -3°; C8-C9-C10-C11 156°	0.29
3	C1-C2-C3-C4 -3°; C2-C3-O7-C8 67°; C3-O7-C8-C9 175°; C8-C9-C10-C11 163°	0.62
4	C1-C2-C3-C4 -3°; C2-C3-O7-C8 66°; C3-O7-C8-C9 -171°; C8-C9-C10-C11 -163°	0.62
5	C1-C2-C3-C4 -6°; C2-C3-O7-C8 -169°; C3-O7-C8-C9 -163°; C8-C9-C10-C11 -159°	1.07

C=C[C@H](C#CC)O/C=C\c1ccccc1:

conformer	shape	energy above the lowest (kcal/mol)
1	C1-C2-C3-C4 -3°; C2-C3-O7-C8 66°; C3-O7-C8-C9 -176°; C8-C9-C10-C11 -3°	0.00
2	C1-C2-C3-C4 -6°; C2-C3-O7-C8 -167°; C3-O7-C8-C9 -175°; C8-C9-C10-C11 2°	0.16
3	C1-C2-C3-C4 -119°; C2-C3-O7-C8 -176°; C3-O7-C8-C9 176°; C8-C9-C10-C11 179°	0.53
4	C1-C2-C3-C4 -117°; C2-C3-O7-C8 -173°; C3-O7-C8-C9 -176°; C8-C9-C10-C11 -2°	0.57